Calculated conformers (isolated molecules, atoms numbered as in the SMILES, hydrogens last, ±0.1 kcal/mol)

**CS(=O)(=O)C[C@H](O)[C@@H](O)C1CCC1**

conformer	shape	ΔE (kcal/mol)
1	C1-S2-C5-C6 169°; S2-C5-C6-O7 -72°; C5-C6-O7-H20 51°; C5-C6-C8-O9 61°; C6-C8-O9-H22 52°; hydrogen bond O7-H···O3 1.98 Å	0.00
2	C1-S2-C5-C6 -73°; S2-C5-C6-O7 -66°; C5-C6-O7-H20 48°; C5-C6-C8-O9 62°; C6-C8-O9-H22 51°; hydrogen bond O7-H···O4 1.93 Å	0.33
3	C1-S2-C5-C6 166°; S2-C5-C6-O7 -74°; C5-C6-O7-H20 59°; C5-C6-C8-O9 173°; C6-C8-O9-H22 -43°; hydrogen bond O7-H···O3 2.02 Å; hydrogen bond O9-H···O7 2.10 Å	0.42
4	C1-S2-C5-C6 168°; S2-C5-C6-O7 171°; C5-C6-O7-H20 -80°; C5-C6-C8-O9 56°; C6-C8-O9-H22 -89°; hydrogen bond O9-H···O3 2.13 Å	0.54
5	C1-S2-C5-C6 -175°; S2-C5-C6-O7 70°; C5-C6-O7-H20 -82°; C5-C6-C8-O9 82°; C6-C8-O9-H22 -86°; hydrogen bond O7-H···O9 2.23 Å; hydrogen bond O9-H···O3 1.98 Å	1.40

**CC(=O)c1c(C)cccc1S**

conformer	shape	ΔE (kcal/mol)
1	C1-C2-C4-C5 -60°; C9-C10-S11-H21 -149°	0.00
2	C1-C2-C4-C5 99°; C9-C10-S11-H21 -28°	0.06

**C=CCN/C=C/NC(C)=O**

conformer	shape	ΔE (kcal/mol)
1	C1-C2-C3-N4 122°; C2-C3-N4-C5 -178°; C3-N4-C5-C6 -11°; C5-C6-N7-C8 -179°; C6-N7-C8-C9 179°	0.00
2	C1-C2-C3-N4 -10°; C2-C3-N4-C5 -178°; C3-N4-C5-C6 -11°; C5-C6-N7-C8 -179°; C6-N7-C8-C9 179°	0.45
3	C1-C2-C3-N4 -123°; C2-C3-N4-C5 -71°; C3-N4-C5-C6 -13°; C5-C6-N7-C8 -174°; C6-N7-C8-C9 -177°	0.96
4	C1-C2-C3-N4 -122°; C2-C3-N4-C5 -174°; C3-N4-C5-C6 -133°; C5-C6-N7-C8 -176°; C6-N7-C8-C9 179°	1.24
5	C1-C2-C3-N4 -137°; C2-C3-N4-C5 80°; C3-N4-C5-C6 -14°; C5-C6-N7-C8 -9°; C6-N7-C8-C9 -178°	1.65